Electron affinities of radicals, calculated (gas phase, 298.15 K, from a machine-learned potential, ±2 kJ/mol)

radical: anion | electron affinity (kJ/mol)
- [C]#CN1CCC(NC(C)=O)CC1: [C-]#CN1CCC(NC(C)=O)CC1 | 205
- C#CN1CCC([N]C(C)=O)CC1: C#CN1CCC([N-]C(C)=O)CC1 | 287
- C#CN1CCC(NC([CH2])=O)CC1: C#CN1CCC(NC([CH2-])=O)CC1 | 173
- [C]#CN1CCC(O)CC1: [C-]#CN1CCC(O)CC1 | 197
- C#CN1CCC([O])CC1: C#CN1CCC([O-])CC1 | 223
- [C]#CN1CCC(OC(C)=O)CC1: [C-]#CN1CCC(OC(C)=O)CC1 | 204
- C#CN1CCC(OC([CH2])=O)CC1: C#CN1CCC(OC([CH2-])=O)CC1 | 193
- [C]#CN1CCC(OC)CC1: [C-]#CN1CCC(OC)CC1 | 192
- [C]#CN1CCC(S(C)(=O)=O)CC1: [C-]#CN1CCC(S(C)(=O)=O)CC1 | 225
- C#CN1CC[C](S(C)(=O)=O)CC1: C#CN1CC[C-](S(C)(=O)=O)CC1 | 206
- C#CN1CCC(S([CH2])(=O)=O)CC1: C#CN1CCC(S([CH2-])(=O)=O)CC1 | 240
- [C]#CN1CCC(S)CC1: [C-]#CN1CCC(S)CC1 | 207
- C#CN1CCC([S])CC1: C#CN1CCC([S-])CC1 | 230
- [C]#CN1CCC([N+](=O)[O-])CC1: [C-]#CN1CCC([N+](=O)[O-])CC1 | 231
- [C]#CN1CCC(c2ccccc2)CC1: [C-]#CN1CCC(c2ccccc2)CC1 | 200